**Bonds broken and formed (computed, isolated molecules, 298.15 K, bond dissociation enthalpies in kJ/mol, ±3 kJ/mol)**

CS(=O)(=O)C1CCC(=O)C(S(C)(=O)=O)C1 + OO (hydrogen peroxide) → CS(=O)(=O)C1CCC(=O)C(O)C1 + CS(=O)(=O)O: ΔH -276.7 kJ/mol
  broken: C-S in CS(=O)(=O)C1CCC(=O)C(S(C)(=O)=O)C1 266.9, O-O in OO (hydrogen peroxide) 209.5
  formed: C-O in CS(=O)(=O)C1CCC(=O)C(O)C1 374.8, S-O in CS(=O)(=O)O 378.3